**Geometry (computed, gas phase, Å, at the energy minimum)**

**CC[C@H]1N[C@@H]1C(=O)O, C5H9NO2**

Rotational constants (GHz): 5.361, 1.033, 0.971

17
CC[C@H]1N[C@@H]1C(=O)O
C 1.26 -1.85 1.39
C 0.13 -0.84 1.28
C 0.25 -0.02 0.02
N -0.25 -0.64 -1.20
C -0.96 0.53 -0.66
C -0.76 1.81 -1.38
O 0.16 2.04 -2.12
O -1.74 2.70 -1.11
H 2.23 -1.35 1.42
H 1.25 -2.52 0.54
H 1.16 -2.44 2.30
H 0.13 -0.17 2.14
H -0.84 -1.35 1.27
H 1.15 0.58 -0.08
H 0.30 -0.32 -1.99
H -1.94 0.35 -0.24
H -1.52 3.49 -1.60

**CC[C@H]1N[C@@H]1C(N)=O, C5H10N2O**

Rotational constants (GHz): 5.294, 1.038, 0.973

18
CC[C@H]1N[C@@H]1C(N)=O
C -2.72 0.42 0.65
C -1.59 -0.49 0.19
C -0.32 0.29 -0.00
N 0.46 0.56 1.20
C 1.01 -0.35 0.19
C 2.13 0.19 -0.64
N 2.91 -0.73 -1.24
O 2.31 1.39 -0.76
H -3.64 -0.14 0.81
H -2.46 0.91 1.59
H -2.92 1.20 -0.09
H -1.86 -0.98 -0.75
H -1.41 -1.27 0.93
H -0.34 1.08 -0.74
H 0.94 1.44 1.08
H 1.06 -1.39 0.48
H 2.77 -1.71 -1.10
H 3.68 -0.42 -1.80

**CC[C@H]1N[C@@H]1CC(=O)O, C6H11NO2**

Rotational constants (GHz): 3.554, 0.830, 0.799

20
CC[C@H]1N[C@@H]1CC(=O)O
C -1.82 -0.14 -2.21
C -0.42 0.30 -1.80
C -0.21 0.18 -0.32
N 0.05 -1.15 0.26
C 1.12 -0.13 0.24
C 1.61 0.37 1.58
C 0.56 0.56 2.67
O 0.62 1.46 3.46
O -0.39 -0.38 2.75
H -1.95 -0.08 -3.29
H -2.57 0.50 -1.75
H -2.02 -1.17 -1.90
H -0.25 1.33 -2.10
H 0.33 -0.31 -2.31
H -0.88 0.77 0.30
H 0.19 -1.84 -0.47
H 1.91 -0.29 -0.49
H 2.11 1.33 1.46
H 2.34 -0.34 1.97
H -0.34 -0.96 1.96